Calculated weakest bonds of unstable molecules (isolated molecules, 298.15 K, from a machine-learned potential, ±0.02 eV)

molecule: weakest bond, bond dissociation enthalpy (eV)
CC(=O)OOC(=O)CBr: O-O, 1.487
C#CCC(=O)OO: O-O, 1.958
CS(=O)(=O)C1CCN([N+](=O)[O-])CC1: N-N, 2.069